Computed bond strengths (isolated molecules, 298.15 K, ±0.02 eV)

**O=NOCCBr**

bond	radicals formed	bond dissociation enthalpy (eV)
N-O	[N]=O + [O]CCBr	1.780
C-O	[O]N=O + [CH2]CBr	2.464
C-Br	[CH2]CON=O + [Br] (bromine atom)	3.071
C-C	[CH2]ON=O + [CH2]Br	3.775
C-H	O=NO[CH]CBr + [H] (hydrogen atom)	4.038
C-H	O=NOC[CH]Br + [H] (hydrogen atom)	4.304

**O=[N+]([O-])CCCc1ccccc1**

bond	radicals formed	bond dissociation enthalpy (eV)
C-N	O=[N+][O-] + [CH2]CCc1ccccc1	2.741
C-C	[CH2]C[N+](=O)[O-] + [CH2]c1ccccc1 (benzyl radical)	3.464
C-H	O=[N+]([O-])CC[CH]c1ccccc1 + [H] (hydrogen atom)	3.882
C-C	[CH2][N+](=O)[O-] + [CH2]Cc1ccccc1	4.001
C-H	O=[N+]([O-])[CH]CCc1ccccc1 + [H] (hydrogen atom)	4.207
C-H	O=[N+]([O-])C[CH]Cc1ccccc1 + [H] (hydrogen atom)	4.326
C-C	[CH2]CC[N+](=O)[O-] + [c]1ccccc1 (phenyl radical)	4.512
C-H	O=[N+]([O-])CCCc1[c]cccc1 + [H] (hydrogen atom)	4.873
C-H	O=[N+]([O-])CCCc1c[c]ccc1 + [H] (hydrogen atom)	4.883
C-H	O=[N+]([O-])CCCc1cc[c]cc1 + [H] (hydrogen atom)	4.899

**O=[N+]([O-])NCCc1ccccc1**

bond	radicals formed	bond dissociation enthalpy (eV)
N-N	O=[N+][O-] + [NH]CCc1ccccc1	2.271
C-C	[CH2]N[N+](=O)[O-] + [CH2]c1ccccc1 (benzyl radical)	3.203
C-H	O=[N+]([O-])NC[CH]c1ccccc1 + [H] (hydrogen atom)	3.932
C-N	[NH][N+](=O)[O-] + [CH2]Cc1ccccc1	4.050
C-H	O=[N+]([O-])N[CH]Cc1ccccc1 + [H] (hydrogen atom)	4.115
N-H	O=[N+]([O-])[N]CCc1ccccc1 + [H] (hydrogen atom)	4.429
C-C	[CH2]CN[N+](=O)[O-] + [c]1ccccc1 (phenyl radical)	4.567
C-H	O=[N+]([O-])NCCc1[c]cccc1 + [H] (hydrogen atom)	4.880
C-H	O=[N+]([O-])NCCc1c[c]ccc1 + [H] (hydrogen atom)	4.888
C-H	O=[N+]([O-])NCCc1cc[c]cc1 + [H] (hydrogen atom)	4.904